A relaxed molecule, computed positions (bohr). Atoms in the order of the SMILES, hydrogens last

{"atoms": ["C", "C", "C", "C", "N", "O", "C", "O", "C", "C", "C", "C", "H", "H", "H", "H", "H", "H", "H", "H", "H", "H", "H", "H", "H", "H", "H"],
 "positions": [[4.601, -2.828, -2.911], [2.742, -4.299, -2.073], [0.221, -3.417, -1.167], [-0.105, -3.832, 1.686], [1.626, -2.417, 3.279], [0.005, -0.759, -1.682], [-2.355, 0.175, -1.803], [-4.241, -1.095, -1.704], [-2.288, 3.022, -1.987], [-1.363, 4.16, 0.459], [0.741, 5.544, 0.544], [-2.942, 3.628, 2.75], [4.371, -0.804, -3.045], [6.383, -3.636, -3.498], [3.017, -6.327, -1.952], [-1.289, -4.409, -2.163], [0.116, -5.844, 2.074], [-2.038, -3.328, 2.187], [1.467, -0.547, 2.902], [3.434, -2.887, 2.861], [-4.206, 3.644, -2.395], [-1.045, 3.566, -3.534], [1.85, 5.891, -1.137], [1.393, 6.369, 2.297], [-3.083, 1.599, 3.104], [-2.146, 4.52, 4.422], [-4.867, 4.313, 2.484]]}

Bonds of each atom but hydrogen, with their lengths:
C1: C2 2.514, H13 2.041, H14 2.043
C2: C1 2.514, C3 2.820, H15 2.050
C3: C2 2.820, C4 2.901, O6 2.716, H16 2.063
C4: C3 2.901, N5 2.745, H17 2.061, H18 2.059
N5: C4 2.745, H19 1.914, H20 1.914
O6: C3 2.716, C7 2.541
C7: O6 2.541, O8 2.276, C9 2.854
O8: C7 2.276
C9: C7 2.854, C10 2.852, H21 2.057, H22 2.058
C10: C9 2.852, C11 2.520, C12 2.833
C11: C10 2.520, H23 2.044, H24 2.044
C12: C10 2.833, H25 2.064, H26 2.055, H27 2.060

Double bonds: C1=C2, C7=O8, C10=C11

SMILES: C=C[C@@H](CN)OC(=O)CC(=C)C